## Geometry, computed (isolated molecules, Å, at the energy minimum)

20
C9H9NS
N -2.9472 0.5749 0.9102
S 0.6897 2.0019 1.5347
H -1.0292 -2.0888 -3.4225
C -1.1283 -0.7001 -1.8484
H -0.7183 -1.4148 1.7286
C -1.4779 -0.3820 -0.7362
C 0.4799 0.2956 1.4514
H 2.9480 2.7755 1.0376
H -1.1450 -0.4034 -3.9315
C 2.3445 1.8870 1.1100
C 1.6492 -0.3205 1.1032
H 1.7311 -1.3913 0.9893
H 0.3739 -1.0275 -3.2807
C -1.8511 -0.0081 0.6026
C -0.7097 -1.0739 -3.1934
C 2.7234 0.5914 0.9091
H -1.2944 -0.0087 2.6353
H 3.7256 0.3002 0.6363
C -0.8574 -0.3329 1.6923
H -3.5068 0.7256 0.0723

Structure: CC#CC(=N)Cc1cccs1